Vibrations, computed (gas phase, harmonic)

CO[C@H]1CO[C@@H](C)C1, C6H12O2

Frequencies (harmonic, cm-1): 50, 125, 171, 211, 236, 276, 322, 403, 471, 488, 578, 744, 838, 858, 911, 928, 967, 1011, 1075, 1102, 1126, 1146, 1168, 1179, 1188, 1226, 1243, 1266, 1293, 1326, 1355, 1386, 1396, 1409, 1429, 1477, 1485, 1492, 1501, 1505, 1509, 1518, 2961, 2994, 2996, 3015, 3045, 3052, 3057, 3120, 3126, 3133, 3138, 3141
Zero-point energy: 4.846 eV
Entropy at 298.15 K (vibrations below 60 cm^-1 counted as 60): 375.6 J/(mol K)
Rotational constants (GHz): 4.066, 1.351, 1.137

CC(C)[C@H]1CSC[C@H](/C=N\O)C[C@H]1OC(F)(F)F, C11H18F3NO2S

Frequencies (harmonic, cm-1): 36, 37, 40, 48, 58, 90, 98, 155, 170, 188, 193, 221, 237, 248, 258, 273, 302, 321, 366, 388, 409, 418, 440, 453, 473, 515, 562, 575, 602, 630, 658, 694, 722, 742, 774, 785, 838, 860, 882, 890, 914, 923, 931, 944, 976, 981, 1005, 1042, 1074, 1090, 1110, 1133, 1161, 1167, 1182, 1198, 1213, 1230, 1255, 1262, 1278, 1281, 1300, 1318, 1325, 1334, 1354, 1354, 1366, 1371, 1386, 1398, 1406, 1411, 1427, 1430, 1462, 1474, 1492, 1494, 1509, 1513, 1529, 1707, 3015, 3028, 3031, 3042, 3053, 3059, 3062, 3076, 3100, 3102, 3108, 3113, 3120, 3121, 3129, 3131, 3160, 3846
Zero-point energy: 7.975 eV
Entropy at 298.15 K (vibrations below 60 cm^-1 counted as 60): 585.2 J/(mol K)
Rotational constants (GHz): 0.439, 0.310, 0.221